# Bonds broken and formed (computed, isolated molecules, 298.15 K, bond dissociation enthalpies in kJ/mol, machine-learned potential, ±3 kJ/mol)

O=C(O)C(NS)c1ccc([N+](=O)[O-])cc1 + chlorine (ClCl) → O=[N+]([O-])c1ccc(Cl)cc1 + O=C(O)C(Cl)NS
Broken: C-C in O=C(O)C(NS)c1ccc([N+](=O)[O-])cc1 352.3, Cl-Cl in chlorine (ClCl) 242.0
Formed: C-Cl in O=[N+]([O-])c1ccc(Cl)cc1 404.5, C-Cl in O=C(O)C(Cl)NS 280.9
ΔH = 594.3 - 685.4 = -91.1 kJ/mol